Effects of one substituent, computed (gas phase, 298.15 K, ±2 kJ/mol)

Bond dissociation enthalpy:

substituent: molecule, product, bond dissociation enthalpy (kJ/mol)
methylsulfonyl: CS(=O)(=O)CC(O)CN[N+](=O)[O-], CS(=O)(=O)C[C](O)CN[N+](=O)[O-] + [H], 374
acetamido: CC(=O)NCC(O)CN[N+](=O)[O-], CC(=O)NC[C](O)CN[N+](=O)[O-] + [H], 382
carbamoyl: NC(=O)CC(O)CN[N+](=O)[O-], NC(=O)C[C](O)CN[N+](=O)[O-] + [H], 391
isopropyl: CC(C)CC(O)CN[N+](=O)[O-], CC(C)C[C](O)CN[N+](=O)[O-] + [H], 393
H: CC(O)CN[N+](=O)[O-], C[C](O)CN[N+](=O)[O-] + [H], 396
ethynyl: C#CCC(O)CN[N+](=O)[O-], C#CC[C](O)CN[N+](=O)[O-] + [H], 398
fluoro: O=[N+]([O-])NCC(O)CF, O=[N+]([O-])NC[C](O)CF + [H], 399

chloro: C#CCc1ccc(Cl)o1, C#CCc1[c]cc(Cl)o1 + [H], 499
H: C#CCc1ccco1, C#CCc1[c]cco1 + [H], 499
methylthio: C#CCc1ccc(SC)o1, C#CCc1[c]cc(SC)o1 + [H], 501
silyl: C#CCc1ccc([SiH3])o1, C#CCc1[c]cc([SiH3])o1 + [H], 502
cyano: C#CCc1ccc(C#N)o1, C#CCc1[c]cc(C#N)o1 + [H], 502
allyl: C#CCc1ccc(CC=C)o1, C#CCc1[c]cc(CC=C)o1 + [H], 504

Deprotonation enthalpy:

substituent: molecule, product, deprotonation enthalpy (kJ/mol)
cyano: CC(C)(C)COC(=O)C(N)C#N, CC(C)(C)COC(=O)C([NH-])C#N, 1540
trifluoromethyl: CC(C)(C)COC(=O)C(N)C(F)(F)F, CC(C)(C)COC(=O)C([NH-])C(F)(F)F, 1559
acetamido: CC(=O)NC(N)C(=O)OCC(C)(C)C, CC(=O)NC([NH-])C(=O)OCC(C)(C)C, 1561
hydroxymethyl: CC(C)(C)COC(=O)C(N)CO, CC(C)(C)COC(=O)C([NH-])CO, 1573
methoxy: COC(N)C(=O)OCC(C)(C)C, COC([NH-])C(=O)OCC(C)(C)C, 1576
amino: CC(C)(C)COC(=O)C(N)N, CC(C)(C)COC(=O)C([NH-])N, 1586
phenyl: CC(C)(C)COC(=O)C(N)c1ccccc1, CC(C)(C)COC(=O)C([NH-])c1ccccc1, 1597
benzyl: CC(C)(C)COC(=O)C(N)Cc1ccccc1, CC(C)(C)COC(=O)C([NH-])Cc1ccccc1, 1598
isopropyl: CC(C)C(N)C(=O)OCC(C)(C)C, CC(C)C([NH-])C(=O)OCC(C)(C)C, 1599
vinyl: C=CC(N)C(=O)OCC(C)(C)C, C=CC([NH-])C(=O)OCC(C)(C)C, 1600
cyclopropyl: CC(C)(C)COC(=O)C(N)C1CC1, CC(C)(C)COC(=O)C([NH-])C1CC1, 1604
H: CC(C)(C)COC(=O)CN, CC(C)(C)COC(=O)C[NH-], 1620